Conformers (computed, gas phase, atoms numbered as in the SMILES, hydrogens last, ±0.004 eV):

**O[C@H](C1CCCCC1)[C@H]1CCCSC1**

conformer: shape | energy above the lowest (eV)
- 1: H15-O1-C2-C3 -168°; O1-C2-C3-C4 62°; O1-C2-C9-C10 -61°; C2 on C3 equatorial; C2 on C9 equatorial | 0.000
- 2: H15-O1-C2-C3 -164°; O1-C2-C3-C4 -33°; O1-C2-C9-C10 -60°; C2 on C3 equatorial; C2 on C9 equatorial | 0.119
- 3: H15-O1-C2-C3 -170°; O1-C2-C3-C4 -39°; O1-C2-C9-C10 64°; C2 on C3 equatorial; C2 on C9 equatorial | 0.123
- 4: H15-O1-C2-C3 -60°; O1-C2-C3-C4 59°; O1-C2-C9-C10 -138°; C2 on C3 equatorial; C2 on C9 equatorial | 0.128
- 5: H15-O1-C2-C3 -45°; O1-C2-C3-C4 -179°; O1-C2-C9-C10 76°; C2 on C3 equatorial; C2 on C9 equatorial | 0.225

**O[C@H](C1CCCCC1)[C@@H]1CCCSC1**

- 1: H15-O1-C2-C3 64°; O1-C2-C3-C4 58°; O1-C2-C9-C10 -59°; C2 on C3 equatorial; C2 on C9 equatorial | 0.000
- 2: H15-O1-C2-C3 -65°; O1-C2-C3-C4 60°; O1-C2-C9-C10 33°; C2 on C3 equatorial; C2 on C9 equatorial | 0.087
- 3: H15-O1-C2-C3 -58°; O1-C2-C3-C4 -66°; O1-C2-C9-C10 37°; C2 on C3 equatorial; C2 on C9 equatorial | 0.089
- 4: H15-O1-C2-C3 -174°; O1-C2-C3-C4 -80°; O1-C2-C9-C10 -59°; C2 on C3 equatorial; C2 on C9 equatorial | 0.127
- 5: H15-O1-C2-C3 -171°; O1-C2-C3-C4 140°; O1-C2-C9-C10 -61°; C2 on C3 equatorial; C2 on C9 equatorial | 0.151

**O[C@H](C1CCCCC1)[C@@H]1CCc2cccnc21**

- 1: H18-O1-C2-C3 -167°; O1-C2-C3-C4 -178°; O1-C2-C9-C10 67°; C2 on C3 equatorial | 0.000
- 2: H18-O1-C2-C3 -161°; O1-C2-C3-C4 -51°; O1-C2-C9-C10 60°; C2 on C3 equatorial | 0.091
- 3: H18-O1-C2-C3 58°; O1-C2-C3-C4 59°; O1-C2-C9-C10 -52°; C2 on C3 equatorial | 0.153
- 4: H18-O1-C2-C3 85°; O1-C2-C3-C4 -80°; O1-C2-C9-C10 178°; C2 on C3 equatorial; hydrogen bond O1-H···N16 1.97 Å | 0.160
- 5: H18-O1-C2-C3 -167°; O1-C2-C3-C4 -178°; O1-C2-C9-C10 65° | 0.241

**O[C@H](C1CCCCCC1)[C@@H]1CCCCCN1**

- 1: H17-O1-C2-C3 164°; O1-C2-C3-C4 -174°; O1-C2-C10-C11 65°; hydrogen bond O1-H···N16 2.15 Å | 0.000
- 2: H17-O1-C2-C3 167°; O1-C2-C3-C4 -170°; O1-C2-C10-C11 68°; hydrogen bond O1-H···N16 2.09 Å | 0.025
- 3: H17-O1-C2-C3 93°; O1-C2-C3-C4 -68°; O1-C2-C10-C11 172°; hydrogen bond O1-H···N16 2.05 Å | 0.080
- 4: H17-O1-C2-C3 -160°; O1-C2-C3-C4 -175°; O1-C2-C10-C11 73° | 0.097
- 5: H17-O1-C2-C3 178°; O1-C2-C3-C4 -56°; O1-C2-C10-C11 54° | 0.128

**O[C@H](C1CCCCCC1)N1CC[C@H]2CSCN[C@H]2C1**

- 1: H20-O1-C2-C3 -164°; O1-C2-C3-C4 -172°; O1-C2-N10-C11 -69° | 0.000
- 2: H20-O1-C2-C3 43°; O1-C2-C3-C4 57°; O1-C2-N10-C11 -63° | 0.011
- 3: H20-O1-C2-C3 171°; O1-C2-C3-C4 54°; O1-C2-N10-C11 75° | 0.055
- 4: H20-O1-C2-C3 176°; O1-C2-C3-C4 87°; O1-C2-N10-C11 70° | 0.096
- 5: H20-O1-C2-C3 75°; O1-C2-C3-C4 -67°; O1-C2-N10-C11 176° | 0.104

**O[C@H](C1CCCCCC1)N1CC[C@H]2CSCN[C@@H]2C1**

- 1: H20-O1-C2-C3 -167°; O1-C2-C3-C4 -170°; O1-C2-N10-C11 57°; C2 on N10 equatorial; C14 on C13 equatorial; N17 on C18 equatorial; C12 on C13 equatorial; C19 on C18 equatorial | 0.000
- 2: H20-O1-C2-C3 167°; O1-C2-C3-C4 -178°; O1-C2-N10-C11 -149°; C2 on N10 equatorial; C14 on C13 equatorial; N17 on C18 equatorial; C12 on C13 equatorial; C19 on C18 equatorial | 0.047
- 3: H20-O1-C2-C3 177°; O1-C2-C3-C4 -55°; O1-C2-N10-C11 -155°; C2 on N10 equatorial; C14 on C13 equatorial; N17 on C18 equatorial; C12 on C13 equatorial; C19 on C18 equatorial | 0.167
- 4: H20-O1-C2-C3 -61°; O1-C2-C3-C4 93°; O1-C2-N10-C11 -62°; C2 on N10 axial; C14 on C13 equatorial; N17 on C18 equatorial; C12 on C13 equatorial; C19 on C18 equatorial | 0.225
- 5: H20-O1-C2-C3 -68°; O1-C2-C3-C4 -72°; O1-C2-N10-C11 -60°; C2 on N10 equatorial; C14 on C13 equatorial; N17 on C18 equatorial; C12 on C13 equatorial; C19 on C18 equatorial | 0.243